Geometry, calculated (gas phase, Å, at the energy minimum)

23
C7H11N5
C -0.4064 1.2440 -1.5511
H -0.8831 -0.4739 -2.4797
H -0.4179 3.9772 -0.0437
C -0.2517 1.8668 -0.3360
N -0.7184 3.3435 -1.9434
H -0.5257 -3.1609 1.1920
C 0.5513 -1.3033 1.6149
H 1.1856 -3.2696 0.8182
H 0.8516 1.7239 1.5083
C 0.3237 -2.6072 0.7952
N -0.4493 3.1720 -0.6424
H -0.8071 1.1406 1.6052
H 0.9060 -2.2166 -1.1316
N -0.6930 2.1606 -2.5049
H 1.5171 -0.1238 0.0877
C 0.5314 -0.2053 0.5567
N -0.2547 -0.1288 -1.7672
H 1.4822 -1.3227 2.1778
N 0.0411 -2.2153 -0.6017
C -0.3782 -0.8306 -0.5073
C 0.0719 1.1954 0.9575
H -1.4141 -0.8113 -0.1311
H -0.2622 -1.1545 2.3265
SMILES: C1C[C@@H]2Cc3[nH]nnc3N[C@H]2N1

26
C14H8F3N
C 3.3038 2.0020 0.0851
C 3.6758 1.6495 1.3775
H 0.5108 -1.9366 0.3325
H -1.5841 -2.8258 -0.6215
C 0.3721 -1.0887 3.3463
F -3.4534 -1.5358 -3.1839
C -0.2027 -1.2634 -0.1199
H -0.1977 -1.6690 4.0288
C -1.3801 -1.7661 -0.6565
C 0.0701 0.1042 -0.1654
F -4.6043 -0.6298 -1.6109
H 4.5988 2.0177 1.8055
C -2.2992 -0.9002 -1.2364
C -0.8595 0.9612 -0.7598
H -0.6626 2.0242 -0.7870
H 1.7979 1.7274 -1.4243
C 1.7961 0.3761 1.6706
C -3.5595 -1.4313 -1.8504
H -2.7633 1.1353 -1.7346
C -2.0412 0.4653 -1.2907
C 2.1177 1.4945 -0.4176
N 2.9462 0.8618 2.1629
C 1.3345 0.6529 0.3712
H 3.9329 2.6489 -0.5081
C 1.0241 -0.4291 2.5753
F -3.8732 -2.6451 -1.3888
SMILES: C#Cc1ncccc1-c1ccc(C(F)(F)F)cc1

20
C7H9N3O
H -0.4522 -3.7043 1.6947
C -1.3141 -3.1367 2.0362
C -0.8266 -1.2610 0.7129
N -1.2803 -0.3896 -0.2147
C 0.9303 2.0517 -1.7631
H 2.7374 1.4224 -0.6488
H -1.0583 -2.6327 2.9647
H -1.0950 2.4459 -1.0294
O -1.7202 -2.1903 1.0460
N 1.2634 -0.3397 0.9574
C -0.3875 0.5134 -0.5285
H 1.0273 3.1020 -2.0252
C 0.8919 0.5417 0.0619
C 1.6978 1.6874 -0.4737
H 1.6805 2.5142 0.2397
N 0.3628 -1.2851 1.2950
H -2.1721 -3.7848 2.1736
H 1.3252 1.4631 -2.5910
H -1.0760 1.3439 -2.4014
C -0.5339 1.6386 -1.5063
SMILES: COc1nnc2c(n1)CCC2

23
C6H12O4Si
C -1.5752 -0.1915 -0.2889
H 2.1974 -1.4215 -1.5491
H -1.5369 -1.8349 -2.3409
O -1.0555 -1.1997 0.1366
H 1.3224 -0.4385 1.9864
C 1.7182 0.3799 1.3826
Si -1.4488 1.5421 0.5127
H -2.9762 -2.1646 -1.3621
C 1.6096 0.0094 -0.0796
O -2.3531 -0.1819 -1.3867
O 1.1321 0.7812 -0.8872
H -1.1223 2.5433 -0.5123
H 1.3609 -2.0763 -0.1257
O -0.3963 1.5074 1.7502
H 1.3063 2.0098 2.7111
H -3.1349 -1.2652 -2.8983
H -2.7691 1.8050 1.1067
C 2.1013 -1.3527 -0.4700
H 1.2835 2.4457 0.9950
C -2.5068 -1.4522 -2.0354
C 1.0112 1.6748 1.7185
H 2.7832 0.4633 1.6211
H 3.0490 -1.5831 0.0152
SMILES: COC(=O)[SiH2]OCCC(C)=O

38
C15H17N3O2S
C 0.1281 -0.4415 4.9459
H -2.4469 0.4681 -5.1685
C -0.5929 -0.2386 -5.9918
C 2.2864 -0.5342 3.8776
C -0.3114 0.2468 1.2481
N 2.0731 -0.8448 6.3012
C 0.5053 1.4047 -1.8764
H 1.1489 -0.0620 -5.1551
C 1.6854 -0.2462 2.6636
C -1.7824 0.5622 1.2189
N -0.9702 -0.4486 -1.5134
H -2.0120 1.3227 1.9643
H 1.2679 2.0558 -1.4771
H 3.3506 -0.6973 3.9392
C -0.4610 -0.1439 3.7267
C -1.3803 -0.3295 -2.7766
H -0.4810 -0.5186 5.8375
H -2.0937 0.9109 0.2407
H 2.2809 -0.1770 1.7652
C -0.0425 0.4056 -1.0705
N 0.4552 0.2324 0.2219
O 0.7850 0.0911 -6.0302
C 0.3061 -0.0422 2.5632
H 3.9228 -0.9227 6.6507
O 3.3134 -1.5330 6.2292
C 0.0391 1.5259 -3.1742
C 1.5061 -0.6341 5.0286
H -2.3634 -0.3283 1.4599
C -0.9244 0.6477 -3.6690
H -2.6405 -2.1185 -2.1435
H 0.4264 2.3010 -3.8231
H 1.4696 -1.4269 6.8670
H -1.2537 1.7280 -5.4719
H -1.5314 -0.0040 3.6914
H -0.9470 -0.1594 -7.0175
H -0.7366 -1.2707 -5.6612
S -2.5946 -1.4935 -3.3241
C -1.3844 0.7126 -5.0964
SMILES: C/C(=N\c1ccc(CCO)c(S)n1)c1ccc(NO)cc1

25
C10H10F3NO
C 0.1780 0.1201 -0.1970
H -1.5022 4.2433 2.1894
C 1.3780 -3.8202 -2.3432
F 1.7720 -4.5414 -1.2956
C -0.2011 0.4764 2.1583
C -0.9142 1.6478 1.8689
C -2.1268 3.5027 2.6910
C 0.3377 -0.2768 1.1386
H -3.0132 3.3037 2.0870
N 1.4004 -1.7334 -1.1121
F 1.8335 -4.4302 -3.4469
F 0.0433 -3.8640 -2.3859
H 2.9767 -2.4614 -2.2558
C -0.5304 1.2829 -0.4724
H -0.6600 1.5981 -1.5001
C 1.8892 -2.3988 -2.2927
H -2.4272 3.8796 3.6624
H 0.5522 -0.2732 -2.3063
H 1.5905 -1.9151 -3.2291
C -1.0806 2.0553 0.5493
C 0.7364 -0.6629 -1.2976
H -0.0913 0.1843 3.1926
H 0.8874 -1.1825 1.3496
H -1.6249 2.9535 0.3045
O -1.4034 2.3123 2.9430
SMILES: COc1ccc(/C=N/CC(F)(F)F)cc1